# Geometry (calculated, gas phase, Å, at the energy minimum)

21
C8H11ClS
Cl 0.6770 3.1648 -3.1937
C -1.6627 -0.3266 0.0287
S 0.4996 -0.8260 -1.5682
H -0.3240 -1.9517 0.2985
H 2.5400 -0.9567 0.4647
C 0.6982 0.9007 -1.7603
H -2.6778 -2.0635 0.6554
C -0.2764 -0.8770 0.1031
H 2.4986 -0.4364 2.1572
H -0.1419 0.9897 -3.7147
H -3.7381 -0.6061 0.2471
H -1.7587 0.6990 -0.3084
H 1.1691 1.4536 -0.9568
C 0.6279 -0.2414 1.1300
H 1.7689 -1.9716 1.6696
C -2.7500 -1.0349 0.3268
C 0.2827 0.8666 1.7902
C 1.9359 -0.9349 1.3714
H -0.6660 1.3581 1.6329
C 0.3479 1.4977 -2.8984
H 0.9498 1.2965 2.5247

Structure: C=C[C@@H](S/C=C/Cl)C(=C)C